Calculated enthalpies of homolysis (isolated molecules, 298.15 K, ±0.02 eV)

C=C(C)Cc1cccc(-c2ccc(OC)cc2)c1:

bond	radicals formed	enthalpy of homolysis (eV)
C-C	C=[C]Cc1cccc(-c2ccc(OC)cc2)c1 + [CH3] (methyl radical)	4.322
C-C	C=[C]C + [CH2]c1cccc(-c2ccc(OC)cc2)c1	3.775
C-C	[CH2]C(=C)C + COc1ccc(-c2c[c]ccc2)cc1	3.912
C-C	C=C(C)Cc1c[c]ccc1 + COc1cc[c]cc1	5.160
C-O	C=C(C)Cc1cccc(-c2cc[c]cc2)c1 + C[O] (methoxy radical)	4.419
C-O	C=C(C)Cc1cccc(-c2ccc([O])cc2)c1 + [CH3] (methyl radical)	2.722
C-H	[CH]=C(C)Cc1cccc(-c2ccc(OC)cc2)c1 + [H] (hydrogen atom)	4.857
C-H	[CH2]C(=C)Cc1cccc(-c2ccc(OC)cc2)c1 + [H] (hydrogen atom)	3.876
C-H	C=C(C)[CH]c1cccc(-c2ccc(OC)cc2)c1 + [H] (hydrogen atom)	3.621
C-H	C=C(C)Cc1[c]ccc(-c2ccc(OC)cc2)c1 + [H] (hydrogen atom)	4.896
C-H	C=C(C)Cc1c[c]cc(-c2ccc(OC)cc2)c1 + [H] (hydrogen atom)	4.874
C-H	C=C(C)Cc1cc[c]c(-c2ccc(OC)cc2)c1 + [H] (hydrogen atom)	4.882
C-H	C=C(C)Cc1cccc(-c2[c]cc(OC)cc2)c1 + [H] (hydrogen atom)	4.866
C-H	C=C(C)Cc1cccc(-c2c[c]c(OC)cc2)c1 + [H] (hydrogen atom)	4.875
C-H	[CH2]Oc1ccc(-c2cccc(CC(=C)C)c2)cc1 + [H] (hydrogen atom)	4.231
C-H	C=C(C)Cc1[c]c(-c2ccc(OC)cc2)ccc1 + [H] (hydrogen atom)	4.876

C=C(C)c1cccc(CC(C)C)c1:

bond	radicals formed	enthalpy of homolysis (eV)
C-C	C=[C]c1cccc(CC(C)C)c1 + [CH3] (methyl radical)	4.053
C-C	C=[C]C + CC(C)Cc1c[c]ccc1	4.880
C-C	C=C(C)c1c[c]ccc1 + [CH2]C(C)C	4.482
C-C	[CH2]c1cccc(C(=C)C)c1 + C[CH]C (isopropyl radical)	3.312
C-C	C=C(C)c1cccc(C[CH]C)c1 + [CH3] (methyl radical)	3.860
C-H	[CH]=C(C)c1cccc(CC(C)C)c1 + [H] (hydrogen atom)	4.839
C-H	[CH2]C(=C)c1cccc(CC(C)C)c1 + [H] (hydrogen atom)	3.826
C-H	C=C(C)c1[c]ccc(CC(C)C)c1 + [H] (hydrogen atom)	4.857
C-H	C=C(C)c1c[c]cc(CC(C)C)c1 + [H] (hydrogen atom)	4.872
C-H	C=C(C)c1cc[c]c(CC(C)C)c1 + [H] (hydrogen atom)	4.889
C-H	C=C(C)c1cccc([CH]C(C)C)c1 + [H] (hydrogen atom)	3.970
C-H	C=C(C)c1cccc(C[C](C)C)c1 + [H] (hydrogen atom)	4.202
C-H	[CH2]C(C)Cc1cccc(C(=C)C)c1 + [H] (hydrogen atom)	4.415
C-H	C=C(C)c1[c]c(CC(C)C)ccc1 + [H] (hydrogen atom)	4.839

C=CCCc1cccc(C2CC2)c1:

bond	radicals formed	enthalpy of homolysis (eV)
C-C	[CH]=C (vinyl radical) + [CH2]Cc1cccc(C2CC2)c1	4.370
C-C	[CH2]C=C (allyl radical) + [CH2]c1cccc(C2CC2)c1	2.723
C-C	[CH2]CC=C + [c]1cccc(C2CC2)c1	4.461
C-C	C=CCCc1c[c]ccc1 + [CH]1CC1	4.875
C-H	[CH]=CCCc1cccc(C2CC2)c1 + [H] (hydrogen atom)	4.819
C-H	C=[C]CCc1cccc(C2CC2)c1 + [H] (hydrogen atom)	4.675
C-H	C=C[CH]Cc1cccc(C2CC2)c1 + [H] (hydrogen atom)	3.690
C-H	C=CC[CH]c1cccc(C2CC2)c1 + [H] (hydrogen atom)	3.867
C-H	C=CCCc1[c]ccc(C2CC2)c1 + [H] (hydrogen atom)	4.897
C-H	C=CCCc1c[c]cc(C2CC2)c1 + [H] (hydrogen atom)	4.872
C-H	C=CCCc1cc[c]c(C2CC2)c1 + [H] (hydrogen atom)	4.871
C-H	C=CCCc1cccc([C]2CC2)c1 + [H] (hydrogen atom)	4.235
C-H	C=CCCc1cccc(C2[CH]C2)c1 + [H] (hydrogen atom)	4.690
C-H	C=CCCc1[c]c(C2CC2)ccc1 + [H] (hydrogen atom)	4.855